Enthalpies of isomers, calculated (isolated molecules, 298.15 K, ±0.9 kJ/mol)

**C7H11F3O3S**

isomer: relative enthalpy (kJ/mol)
CS(=O)(=O)[C@H]1CCC[C@@H](C(F)(F)F)O1: 0
CS(=O)(=O)[C@H]1CCC[C@H](C(F)(F)F)O1: 6

**C8H8O**

C#CC/C=C\C(=C)C=O: 10
C#CC/C=C/C(=C)C=O: 0